# Electron affinities of radicals, computed (gas phase, 298.15 K, ±0.6 kcal/mol)

| radical | anion | electron affinity (kcal/mol) |
| --- | --- | --- |
| C=CC[CH]C(=O)OC(C)C | C=CC[CH-]C(=O)OC(C)C | 40.1 |
| [CH2]C(=O)C=CNCC=C | C=CCNC=CC([CH2-])=O | 42.4 |
| [CH2]C(=O)c1ccc2ccc(C(N)=O)cc2n1 | [CH2-]C(=O)c1ccc2ccc(C(N)=O)cc2n1 | 53.1 |
| C=CC[N]C=CC(C)=O | C=CC[N-]C=CC(C)=O | 54.7 |
| CC(=O)O[C]1CC(Br)OC1=O | CC(=O)O[C-]1CC(Br)OC1=O | 55.8 |
| [CH2]C(=O)OC1CC(Br)OC1=O | [CH2-]C(=O)OC1CC(Br)OC1=O | 57.1 |
| O=Cc1nc2cc(NS(=O)(=O)[C]3CCSC3NO)ccc2[nH]1 | O=Cc1nc2cc(NS(=O)(=O)[C-]3CCSC3NO)ccc2[nH]1 | 61.0 |
| [O]c1cccnc1CO | [O-]c1cccnc1CO | 66.1 |
| CCc1ccc2c(c1)[N]C(C(C)C)=N2 | CCc1ccc2nc(C(C)C)[n-]c2c1 | 69.1 |
| CC(=O)c1ccc2ccc(C([NH])=O)cc2n1 | CC(=O)c1ccc2ccc(C([NH-])=O)cc2n1 | 78.0 |
| O=Cc1nc2cc([N]S(=O)(=O)C3CCSC3NO)ccc2[nH]1 | O=Cc1nc2cc([N-]S(=O)(=O)C3CCSC3NO)ccc2[nH]1 | 78.9 |
| O=CC1=Nc2cc(NS(=O)(=O)C3CCSC3NO)ccc2[N]1 | O=Cc1nc2cc(NS(=O)(=O)C3CCSC3NO)ccc2[n-]1 | 90.8 |